## Calculated reaction energies (gas phase, 298.15 K, from a machine-learned potential, ±0.03 eV)

{"reaction": "C#CCC(=NO)c1cccs1 + C -> C#CCC=NO + Cc1cccs1", "type": "exchange of groups with methane", "reaction_enthalpy_ev": 0.345}
{"reaction": "C#CCC(=NO)c1cccs1 + O[N+](=O)[O-] -> C#CCC(=NO)c1ccc([N+](=O)[O-])s1 + O", "type": "nitration of the aromatic ring with nitric acid", "reaction_enthalpy_ev": -1.126}
{"reaction": "C#CCC(=NO)c1cccs1 + ClCl -> C#CCC(=NO)c1sccc1Cl + Cl", "type": "chlorination of the aromatic ring", "reaction_enthalpy_ev": -1.094}
{"reaction": "C#CCC(=NO)c1cccs1 + [H][H] -> C=CCC(=NO)c1cccs1", "type": "hydrogenation of the C#C bond to C=C", "reaction_enthalpy_ev": -1.795}
{"reaction": "CC1CC(=O)N(F)C1 + ClCl -> CC1(Cl)CC(=O)N(F)C1 + Cl", "type": "chlorination of a saturated carbon", "reaction_enthalpy_ev": -1.282}
{"reaction": "CC1CC(=O)N(F)C1 + ClCl -> O=C1CC(CCl)CN1F + Cl", "type": "chlorination of a saturated carbon", "reaction_enthalpy_ev": -1.191}
{"reaction": "O=C(O)C(Nc1cccs1)B(O)O + ClCl -> O=C(O)C(Nc1cc(Cl)cs1)B(O)O + Cl", "type": "chlorination of the aromatic ring", "reaction_enthalpy_ev": -1.284}
{"reaction": "O=C(O)C(Nc1cccs1)B(O)O -> OB(O)CNc1cccs1 + O=C=O", "type": "loss of carbon dioxide", "reaction_enthalpy_ev": -0.275}
{"reaction": "O=C(O)C(Nc1cccs1)B(O)O + C -> CC(Nc1cccs1)B(O)O + O=CO", "type": "exchange of groups with methane", "reaction_enthalpy_ev": 0.387}
{"reaction": "O=C(O)C(Nc1cccs1)B(O)O + CO -> COC(=O)C(Nc1cccs1)B(O)O + O", "type": "esterification with methanol", "reaction_enthalpy_ev": -0.234}